## Tautomeric equilibria (calculated, gas phase, 298.15 K, from a machine-learned potential, ±2 kJ/mol)

tautomer A	tautomer B	ΔH (A to B) (kJ/mol)	ΔG (A to B) (kJ/mol)	B at equilibrium (%)
O=NCC(=O)O	O=C(O)C=NO	-68	-63	>99
ON=C=C(O)O	O=C(O)C=NO	-204	-200	>99
COc1c(O)[nH][nH]c1=NP(C)C	COc1c(O)n[nH]c1NP(C)C	-65	-68	>99
COC1C(=O)NN=C1NP(C)C	COc1c(O)n[nH]c1NP(C)C	19	16	<1
COc1c(NP(C)C)[nH][nH]c1=O	COc1c(O)n[nH]c1NP(C)C	-1	-4	81
COc1c(NP(C)C)n[nH]c1O	COc1c(O)n[nH]c1NP(C)C	-10	-12	>99